Computed enthalpies of isomers (gas phase, 298.15 K)

C15H19F4NS (±0.013 eV):

| isomer | relative enthalpy (eV) |
| --- | --- |
| CC(C)(C)[C@H]1c2ccc(N)cc2[C@@H](C(F)F)S[C@@H]1C(F)F | 0.000 |
| CC(C)(C)[C@H]1c2ccc(N)cc2[C@@H](C(F)F)S[C@H]1C(F)F | 0.234 |
| CC(C)(C)[C@H]1c2ccc(N)cc2[C@H](C(F)F)S[C@@H]1C(F)F | 0.014 |
| CC(C)(C)[C@H]1c2ccc(N)cc2[C@H](C(F)F)S[C@H]1C(F)F | 0.201 |

C7H17NOSi (±0.02 eV):

| isomer | relative enthalpy (eV) |
| --- | --- |
| CC(C)CN(C)C(=O)C[SiH3] | 1.068 |
| C/N=C(\COC)[Si](C)(C)C | 1.502 |
| C[Si](C)(C)CC(=O)CCN | 0.000 |
| C/N=C(\C[Si](C)(C)C)OC | 0.592 |

C5H4BrNO (±0.008 eV):

| isomer | relative enthalpy (eV) |
| --- | --- |
| N#C/C=C\C(=O)CBr | 0.091 |
| N#C/C=C/C(=O)CBr | 0.000 |

C16H14F3NO3S (±0.04 eV):

| isomer | relative enthalpy (eV) |
| --- | --- |
| C#C/C(=C\c1c(OC(F)(F)F)ccc(OC)c1/C=N/O)SC1CC1 | 4.636 |
| CS(=O)(=O)c1cc(/N=C/c2ccccc2)ccc1COC(F)(F)F | 0.000 |

C11H14O4 (±0.03 eV):

| isomer | relative enthalpy (eV) |
| --- | --- |
| CC(=O)O[C@H](CO)COc1ccccc1 | 0.094 |
| CCOC(=O)OCc1ccc(OC)cc1 | 0.000 |
| COCOC(=O)OCCc1ccccc1 | 0.032 |

C9H15NO3 (±0.01 eV):

| isomer | relative enthalpy (eV) |
| --- | --- |
| C=C[C@H](CN)OC/C=C/CC(=O)O | 0.000 |
| C=C[C@H](CN)OC/C=C\CC(=O)O | 0.001 |